Relaxed molecules, calculated positions (Å). Atoms in the order of the SMILES, hydrogens last

Positions:
C1 -1.488 2.364 1.465
O2 -0.960 1.063 1.364
C3 -0.632 0.742 0.031
C4 -0.027 -0.647 -0.007
C5 0.217 -1.071 -1.451
N6 0.885 -2.371 -1.508
C7 1.215 -0.743 0.858
Cl8 2.582 0.218 0.194
H9 -1.696 2.552 2.514
H10 -2.416 2.459 0.892
H11 -0.774 3.108 1.099
H12 -1.531 0.773 -0.598
H13 0.081 1.474 -0.367
H14 -0.742 -1.344 0.439
H15 0.774 -0.281 -1.965
H16 -0.748 -1.164 -1.949
H17 0.796 -2.763 -2.435
H18 1.877 -2.254 -1.347
H19 1.566 -1.768 0.921
H20 1.023 -0.353 1.852

SMILES: COC[C@@H](CN)CCl

---

Positions:
C1 -0.682 0.050 -1.978
Si2 -0.704 0.330 -0.139
C3 -1.167 -1.226 0.772
C4 -1.841 1.735 0.313
C5 1.048 0.835 0.408
C6 1.994 -0.294 0.245
O7 2.470 -0.710 -0.787
O8 2.245 -0.894 1.430
O9 3.085 -2.046 1.237
H10 -0.417 0.964 -2.511
H11 0.050 -0.714 -2.243
H12 -1.660 -0.276 -2.334
H13 -2.172 -1.548 0.494
H14 -1.150 -1.077 1.851
H15 -0.482 -2.043 0.538
H16 -1.555 2.657 -0.196
H17 -2.868 1.503 0.024
H18 -1.833 1.925 1.386
H19 1.026 1.160 1.448
H20 1.386 1.656 -0.223
H21 3.227 -1.986 0.268

SMILES: C[Si](C)(C)CC(=O)OO

---

Positions:
O1 2.211 -0.638 -2.207
N2 1.284 -1.095 -1.558
O3 0.710 -2.150 -1.790
C4 0.831 -0.303 -0.413
C5 0.290 -1.041 0.768
C6 -0.654 -0.303 -0.140
C7 -1.350 0.942 0.252
C8 -0.890 1.911 1.031
F9 0.341 1.864 1.577
H10 1.413 0.594 -0.298
H11 0.280 -2.116 0.692
H12 0.514 -0.614 1.732
H13 -1.204 -0.944 -0.811
H14 -2.348 1.092 -0.132
H15 -1.428 2.806 1.299

SMILES: O=[N+]([O-])[C@@H]1C[C@H]1/C=C\F

---

Positions:
C1 0.177 4.267 0.511
N2 -0.699 3.652 -0.458
C3 -1.967 4.328 -0.645
C4 -0.728 2.277 -0.500
C5 0.094 1.419 0.139
C6 0.007 -0.008 -0.086
C7 0.794 -0.945 0.483
Si8 0.650 -2.761 0.147
C9 0.309 -3.683 1.740
C10 -0.747 -3.064 -1.060
C11 2.250 -3.402 -0.579
H12 0.157 5.345 0.371
H13 -0.119 4.037 1.542
H14 1.197 3.918 0.360
H15 -2.525 3.838 -1.440
H16 -1.789 5.362 -0.934
H17 -2.580 4.321 0.264
H18 -1.488 1.878 -1.164
H19 0.853 1.774 0.825
H20 -0.770 -0.323 -0.780
H21 1.561 -0.587 1.168
H22 0.215 -4.755 1.560
H23 -0.616 -3.335 2.203
H24 1.117 -3.536 2.458
H25 -0.578 -2.546 -2.004
H26 -1.703 -2.730 -0.656
H27 -0.834 -4.130 -1.277
H28 2.199 -4.479 -0.752
H29 2.472 -2.918 -1.530
H30 3.088 -3.214 0.095

SMILES: CN(C)/C=C/C=C/[Si](C)(C)C

---

Positions:
C1 -2.731 -0.669 0.881
C2 -1.660 -0.114 0.907
C3 -0.356 0.529 0.886
C4 -0.070 1.579 -0.217
C5 1.368 1.030 -0.316
C6 0.883 -0.277 0.375
Si7 0.516 -1.657 -0.836
H8 -3.675 -1.152 0.866
H9 -0.138 0.950 1.868
H10 -0.646 1.355 -1.112
H11 -0.205 2.623 0.051
H12 2.058 1.585 0.320
H13 1.801 0.947 -1.311
H14 1.528 -0.660 1.166
H15 1.802 -2.097 -1.421
H16 -0.347 -1.163 -1.928
H17 -0.130 -2.810 -0.180

SMILES: C#C[C@@H]1CC[C@@H]1[SiH3]

---

Positions:
C1 -0.199 3.455 -0.535
C2 -0.377 2.131 -0.643
C3 0.087 1.220 0.379
C4 -0.025 -0.114 0.363
O5 -0.667 -0.789 -0.687
C6 0.121 -1.168 -1.719
F7 -0.616 -1.889 -2.539
F8 0.615 -0.132 -2.391
F9 1.160 -1.903 -1.319
C10 0.358 -0.954 1.530
O11 0.991 -0.499 2.452
C12 -0.141 -2.387 1.524
F13 0.184 -2.998 2.702
H14 0.312 3.882 0.316
H15 -0.557 4.132 -1.296
H16 -0.885 1.718 -1.501
H17 0.554 1.630 1.266
H18 -1.225 -2.395 1.399
H19 0.307 -2.940 0.699

SMILES: C=C/C=C(\OC(F)(F)F)C(=O)CF